Conformers (computed, isolated molecules, atoms numbered as in the SMILES, hydrogens last, from a machine-learned potential, ±0.1 kcal/mol)

COC[C@H]1C[C@H]1[Si](C)(C)C

{"conformer": "1", "shape": "C1-O2-C3-C4 -176°; O2-C3-C4-C5 -139°; C5-C6-Si7-C8 37°", "delta_e_kcal_per_mol": 0.00}
{"conformer": "2", "shape": "C1-O2-C3-C4 -63°; O2-C3-C4-C5 -130°; C5-C6-Si7-C8 -83°", "delta_e_kcal_per_mol": 0.35}
{"conformer": "3", "shape": "C1-O2-C3-C4 179°; O2-C3-C4-C5 83°; C5-C6-Si7-C8 6°", "delta_e_kcal_per_mol": 1.12}
{"conformer": "4", "shape": "C1-O2-C3-C4 -68°; O2-C3-C4-C5 92°; C5-C6-Si7-C8 9°", "delta_e_kcal_per_mol": 1.57}

COC[C@H]1C[C@@H]1[Si](C)(C)C

{"conformer": "1", "shape": "C1-O2-C3-C4 -179°; O2-C3-C4-C5 -151°; C5-C6-Si7-C8 85°", "delta_e_kcal_per_mol": 0.00}
{"conformer": "2", "shape": "C1-O2-C3-C4 179°; O2-C3-C4-C5 85°; C5-C6-Si7-C8 -155°", "delta_e_kcal_per_mol": 0.26}
{"conformer": "3", "shape": "C1-O2-C3-C4 70°; O2-C3-C4-C5 -161°; C5-C6-Si7-C8 -157°", "delta_e_kcal_per_mol": 0.27}
{"conformer": "4", "shape": "C1-O2-C3-C4 -67°; O2-C3-C4-C5 -141°; C5-C6-Si7-C8 89°", "delta_e_kcal_per_mol": 0.65}
{"conformer": "5", "shape": "C1-O2-C3-C4 180°; O2-C3-C4-C5 -35°; C5-C6-Si7-C8 -155°", "delta_e_kcal_per_mol": 0.72}

COC[C@H]1C[C@H]1c1ccc(N)cc1

{"conformer": "1", "shape": "C1-O2-C3-C4 175°; O2-C3-C4-C5 -157°; C5-C6-C7-C8 -42°; C9-C10-N11-H25 -27°", "delta_e_kcal_per_mol": 0.00}
{"conformer": "2", "shape": "C1-O2-C3-C4 179°; O2-C3-C4-C5 84°; C5-C6-C7-C8 -35°; C9-C10-N11-H25 -27°", "delta_e_kcal_per_mol": 1.01}
{"conformer": "3", "shape": "C1-O2-C3-C4 69°; O2-C3-C4-C5 -169°; C5-C6-C7-C8 -176°; C9-C10-N11-H25 -28°", "delta_e_kcal_per_mol": 1.16}
{"conformer": "4", "shape": "C1-O2-C3-C4 -74°; O2-C3-C4-C5 -156°; C5-C6-C7-C8 -47°; C9-C10-N11-H25 -28°", "delta_e_kcal_per_mol": 1.76}
{"conformer": "5", "shape": "C1-O2-C3-C4 -156°; O2-C3-C4-C5 -12°; C5-C6-C7-C8 -31°; C9-C10-N11-H25 28°", "delta_e_kcal_per_mol": 2.25}

COC[C@H]1C[C@@H]1c1ccc(N)cc1

{"conformer": "1", "shape": "C1-O2-C3-C4 65°; O2-C3-C4-C5 -163°; C5-C6-C7-C8 148°; C9-C10-N11-H25 -27°", "delta_e_kcal_per_mol": 0.00}
{"conformer": "2", "shape": "C1-O2-C3-C4 178°; O2-C3-C4-C5 83°; C5-C6-C7-C8 147°; C9-C10-N11-H25 -28°", "delta_e_kcal_per_mol": 0.23}
{"conformer": "3", "shape": "C1-O2-C3-C4 -179°; O2-C3-C4-C5 -152°; C5-C6-C7-C8 -129°; C9-C10-N11-H25 156°", "delta_e_kcal_per_mol": 0.28}
{"conformer": "4", "shape": "C1-O2-C3-C4 -68°; O2-C3-C4-C5 93°; C5-C6-C7-C8 144°; C9-C10-N11-H25 -27°", "delta_e_kcal_per_mol": 0.64}
{"conformer": "5", "shape": "C1-O2-C3-C4 178°; O2-C3-C4-C5 81°; C5-C6-C7-C8 -128°; C9-C10-N11-H25 -28°", "delta_e_kcal_per_mol": 0.88}

COC[C@H]1C[C@@H]1c1ccc(OC)cc1

{"conformer": "1", "shape": "C1-O2-C3-C4 65°; O2-C3-C4-C5 -163°; C5-C6-C7-C8 -32°; C9-C10-O11-C12 -180°", "delta_e_kcal_per_mol": 0.00}
{"conformer": "2", "shape": "C1-O2-C3-C4 -179°; O2-C3-C4-C5 -152°; C5-C6-C7-C8 -129°; C9-C10-O11-C12 0°", "delta_e_kcal_per_mol": 0.31}
{"conformer": "3", "shape": "C1-O2-C3-C4 -178°; O2-C3-C4-C5 -151°; C5-C6-C7-C8 -129°; C9-C10-O11-C12 -180°", "delta_e_kcal_per_mol": 0.32}
{"conformer": "4", "shape": "C1-O2-C3-C4 -68°; O2-C3-C4-C5 93°; C5-C6-C7-C8 145°; C9-C10-O11-C12 0°", "delta_e_kcal_per_mol": 0.62}
{"conformer": "5", "shape": "C1-O2-C3-C4 178°; O2-C3-C4-C5 83°; C5-C6-C7-C8 -127°; C9-C10-O11-C12 180°", "delta_e_kcal_per_mol": 0.94}

COc1ccc([C@H]2C[C@H]2Br)cc1

{"conformer": "1", "shape": "C1-O2-C3-C4 179°; C5-C6-C7-C8 -147°", "delta_e_kcal_per_mol": 0.00}
{"conformer": "2", "shape": "C1-O2-C3-C4 1°; C5-C6-C7-C8 -142°", "delta_e_kcal_per_mol": 0.10}